Electron affinities of radicals (calculated, gas phase, 298.15 K, from a machine-learned potential, ±2 kJ/mol)

radical: anion, electron affinity (kJ/mol)
[C]#CCOS(=O)(=O)OC: [C-]#CCOS(=O)(=O)OC, 373.6